# Computed proton affinities (isolated molecules, 298.15 K, from a machine-learned potential, ±1.9 kJ/mol)

## CC1CN(N)CCO1

ion formed: atom, proton affinity (kJ/mol)
CC1C[NH+](N)CCO1: N, 927.0
CC1CN([NH3+])CCO1: N, 894.0
CC1CN(N)CC[OH+]1: O, 825.5

## CC1CN(S)CCO1

CC1C[NH+](S)CCO1: N, 889.1
CC1CN(S)CC[OH+]1: O, 807.2
CC1CN([SH2+])CCO1: S, 794.8

## CC1CNCCO1

CC1C[NH2+]CCO1: N, 931.7
CC1CNCC[OH+]1: O, 827.6

## CCC1CN(C)CCO1

CCC1C[NH+](C)CCO1: N, 952.2
CCC1CN(C)CC[OH+]1: O, 839.3

## CCC1CN(S)CCO1

CCC1C[NH+](S)CCO1: N, 892.9
CCC1CN(S)CC[OH+]1: O, 821.3
CCC1CN([SH2+])CCO1: S, 783.4

## CCC1CNCCO1

CCC1C[NH2+]CCO1: N, 934.8
CCC1CNCC[OH+]1: O, 827.2